**Computed vibrations of C#CC[C@@H]1CC[C@@H](NC(C)=O)CC1, C11H17NO (gas phase, harmonic)**

Harmonic vibrations (cm^-1): 35, 46, 52, 72, 84, 113, 170, 230, 263, 273, 283, 338, 360, 387, 416, 419, 459, 476, 528, 593, 628, 640, 648, 667, 797, 808, 858, 913, 929, 943, 960, 982, 1006, 1012, 1047, 1059, 1080, 1093, 1127, 1141, 1162, 1182, 1221, 1246, 1264, 1287, 1298, 1306, 1339, 1346, 1355, 1364, 1391, 1395, 1403, 1408, 1418, 1479, 1480, 1488, 1492, 1494, 1498, 1508, 1547, 1741, 2173, 3003, 3005, 3012, 3017, 3021, 3033, 3055, 3056, 3068, 3077, 3078, 3087, 3098, 3141, 3148, 3465, 3649
Zero-point energy: 164.7 kcal/mol
Entropy at 298.15 K (vibrations below 60 cm^-1 counted as 60): 494.2 J/(mol K)
Rotational constants (GHz): 2.595, 0.310, 0.291